# Vibrations (calculated, gas phase, harmonic)

## NC[C@@H]1CC[C@@H](c2ccccc2)C1=O, C12H15NO

Frequencies (harmonic, cm-1): 30, 34, 92, 109, 148, 186, 244, 262, 271, 294, 346, 398, 410, 474, 516, 540, 583, 620, 628, 707, 715, 732, 783, 852, 856, 861, 889, 921, 932, 958, 969, 986, 1004, 1006, 1016, 1024, 1054, 1083, 1110, 1117, 1160, 1166, 1174, 1189, 1207, 1210, 1226, 1281, 1303, 1306, 1320, 1329, 1351, 1356, 1374, 1382, 1419, 1482, 1501, 1504, 1512, 1536, 1630, 1654, 1661, 1790, 2992, 3012, 3024, 3042, 3058, 3082, 3109, 3117, 3179, 3187, 3198, 3205, 3210, 3510, 3596
Zero-point energy: 156.3 kcal/mol
Entropy at 298.15 K (vibrations below 60 cm^-1 counted as 60): 461.6 J/(mol K)
Rotational constants (GHz): 1.704, 0.393, 0.341

## NC[C@@H]1CC[C@H](c2ccccc2)C1=O, C12H15NO

Frequencies (harmonic, cm-1): 26, 49, 84, 122, 146, 177, 234, 269, 271, 304, 316, 411, 432, 477, 531, 558, 610, 622, 654, 667, 714, 763, 777, 832, 860, 865, 881, 919, 937, 953, 983, 991, 993, 1008, 1019, 1048, 1056, 1080, 1101, 1121, 1136, 1160, 1173, 1196, 1209, 1216, 1222, 1267, 1284, 1312, 1321, 1341, 1346, 1355, 1376, 1381, 1420, 1487, 1497, 1504, 1514, 1536, 1631, 1652, 1659, 1790, 3005, 3021, 3046, 3064, 3067, 3082, 3109, 3119, 3170, 3172, 3185, 3194, 3206, 3506, 3594
Zero-point energy: 156.4 kcal/mol
Entropy at 298.15 K (vibrations below 60 cm^-1 counted as 60): 460.7 J/(mol K)
Rotational constants (GHz): 1.303, 0.471, 0.430

## COC(=O)[C@H]1CC[C@@H](OC)CC1, C9H16O3

Frequencies (harmonic, cm-1): 28, 50, 80, 119, 151, 161, 185, 216, 245, 289, 317, 331, 375, 409, 418, 484, 523, 661, 699, 775, 792, 843, 845, 919, 933, 945, 956, 1019, 1053, 1068, 1088, 1108, 1126, 1154, 1185, 1185, 1186, 1201, 1218, 1225, 1237, 1272, 1306, 1325, 1346, 1366, 1376, 1388, 1390, 1400, 1422, 1476, 1479, 1480, 1489, 1492, 1496, 1505, 1507, 1510, 1522, 1792, 2980, 2997, 3028, 3031, 3040, 3052, 3056, 3059, 3062, 3087, 3094, 3104, 3107, 3133, 3144, 3175
Zero-point energy: 154.8 kcal/mol
Entropy at 298.15 K (vibrations below 60 cm^-1 counted as 60): 463.4 J/(mol K)
Rotational constants (GHz): 2.112, 0.475, 0.447

## CN(C)c1cc(C(=O)O)[nH]n1, C6H9N3O2

Frequencies (harmonic, cm-1): 49, 80, 123, 125, 191, 200, 222, 266, 333, 385, 435, 466, 516, 565, 581, 636, 658, 712, 721, 778, 812, 946, 1010, 1029, 1084, 1129, 1135, 1169, 1180, 1203, 1260, 1288, 1317, 1379, 1439, 1448, 1468, 1493, 1498, 1506, 1513, 1519, 1570, 1616, 1796, 2980, 2990, 3095, 3101, 3137, 3158, 3288, 3675, 3777
Zero-point energy: 100.1 kcal/mol
Entropy at 298.15 K (vibrations below 60 cm^-1 counted as 60): 425.4 J/(mol K)
Rotational constants (GHz): 2.954, 0.607, 0.510

## C#CCC[C@@H](C)OP(=O)(OC)OC, C8H15O4P

Frequencies (harmonic, cm-1): 21, 37, 51, 72, 84, 103, 113, 121, 124, 164, 195, 209, 237, 253, 292, 331, 369, 383, 394, 447, 490, 514, 532, 562, 644, 649, 742, 778, 835, 869, 935, 954, 970, 1032, 1063, 1092, 1102, 1117, 1148, 1168, 1192, 1193, 1215, 1219, 1233, 1284, 1325, 1334, 1364, 1404, 1420, 1422, 1477, 1483, 1485, 1490, 1497, 1508, 1509, 1510, 1516, 1520, 2176, 3040, 3044, 3046, 3053, 3054, 3055, 3088, 3108, 3126, 3137, 3138, 3142, 3168, 3169, 3464
Zero-point energy: 144.1 kcal/mol
Entropy at 298.15 K (vibrations below 60 cm^-1 counted as 60): 544.0 J/(mol K)
Rotational constants (GHz): 0.976, 0.427, 0.380

## CP(C)(=O)Cc1ccc(C#N)cc1, C10H12NOP

Frequencies (harmonic, cm-1): 36, 42, 68, 117, 146, 171, 194, 198, 220, 256, 273, 318, 352, 378, 408, 427, 487, 548, 559, 651, 666, 700, 742, 745, 750, 801, 839, 845, 858, 865, 899, 930, 953, 975, 995, 1042, 1116, 1150, 1201, 1211, 1223, 1253, 1263, 1318, 1326, 1337, 1348, 1442, 1450, 1457, 1461, 1465, 1476, 1547, 1610, 1659, 2281, 3042, 3044, 3046, 3100, 3136, 3141, 3143, 3145, 3180, 3199, 3210, 3213
Zero-point energy: 123.9 kcal/mol
Entropy at 298.15 K (vibrations below 60 cm^-1 counted as 60): 482.5 J/(mol K)
Rotational constants (GHz): 2.011, 0.328, 0.315